Electron affinities of radicals (calculated, isolated molecules, 298.15 K, from a machine-learned potential, ±0.5 kcal/mol)

radical,anion,electron affinity (kcal/mol)
O=C1[CH]C(C2CC2)CCN1C1CC1,O=C1[CH-]C(C2CC2)CCN1C1CC1,34.8
O=C1[CH]C(C2CC2)CCN1CO,O=C1[CH-]C(C2CC2)CCN1CO,41.1
O=C1[CH]C(C2CC2)CCN1Cl,O=C1[CH-]C(C2CC2)CCN1Cl,43.6
O=C1CC(C2CC2)CCN1[S],O=C1CC(C2CC2)CCN1[S-],46.4
[O]CN1CCC(C2CC2)CC1=O,O=C1CC(C2CC2)CCN1C[O-],55.3